Computed positions (Å), displacements from the relaxed shape (Å), forces (kJ/mol/Å, ±0.9) and work on the way back, half of force times distance (kJ/mol), a distorted molecule. Atoms in the order of the SMILES, hydrogens last

C=C[C@H](S/C=C\SC)c1ccncc1:

27
positions, displacements, forces, work
C -2.597 1.476 -2.840 0.082 -0.018 0.027 -579.6 -20.7 -435.2 29.5
C -1.667 1.350 -2.024 0.008 -0.064 -0.028 515.5 229.2 374.2 10.5
C -1.452 0.210 -1.112 0.007 -0.029 -0.025 183.1 224.2 29.1 3.0
S -1.854 0.823 0.565 -0.026 -0.004 -0.045 7.6 -19.2 -19.0 -0.4
C -1.291 -0.540 1.464 -0.064 -0.017 -0.085 348.7 280.1 404.1 30.7
C -0.395 -0.399 2.566 -0.035 -0.045 0.010 -158.0 133.5 -270.6 1.6
S 0.297 1.187 3.040 -0.034 0.006 0.030 -142.8 -38.7 -115.2 -0.6
C 1.603 0.668 4.048 -0.033 0.080 -0.056 24.7 -595.7 102.9 27.1
C -0.048 -0.293 -1.291 0.012 0.013 -0.079 44.8 13.7 257.8 9.8
C 1.072 0.397 -0.645 0.018 0.022 0.080 -63.7 -799.7 -559.1 31.7
C 2.278 -0.223 -0.896 -0.034 -0.043 0.014 75.3 410.9 294.4 8.1
N 2.480 -1.365 -1.440 -0.055 -0.019 0.084 443.4 -71.4 -45.6 13.4
C 1.561 -2.000 -1.974 0.099 -0.007 0.007 -686.1 -144.7 -40.1 33.6
C 0.144 -1.557 -1.799 -0.018 -0.038 0.054 218.1 22.8 -138.7 6.1
H -3.430 0.753 -3.020 -0.027 0.057 -0.056 94.9 21.8 38.5 1.7
H -2.737 2.344 -3.450 0.061 -0.013 0.054 21.9 45.6 -14.0 0.0
H -0.981 2.285 -1.907 -0.023 0.064 -0.002 -81.0 -187.1 -6.7 5.0
H -2.147 -0.476 -1.380 0.026 0.069 -0.041 -187.7 -240.4 -56.8 9.6
H -1.570 -1.496 1.311 0.052 0.011 -0.025 -123.8 -281.0 -92.6 3.6
H -0.068 -1.254 3.121 0.002 -0.053 -0.043 2.3 -32.3 25.6 -0.3
H 2.348 -0.077 3.530 0.017 -0.027 -0.035 -128.4 146.4 55.4 4.0
H 2.158 1.443 4.407 -0.005 -0.025 -0.054 119.5 219.5 92.4 5.5
H 1.214 -0.002 4.963 -0.002 -0.059 0.007 71.3 164.3 -168.1 5.5
H 1.005 1.239 -0.236 0.064 -0.065 -0.052 -63.1 646.2 330.7 31.6
H 3.173 0.322 -0.502 -0.016 -0.013 0.036 -56.1 -64.9 -33.8 -0.3
H 1.652 -2.960 -2.428 0.002 -0.021 0.046 70.9 -51.2 -30.0 0.1
H -0.692 -2.077 -2.267 -0.026 0.017 -0.018 28.3 -11.2 20.0 0.6

Sum of the work: 271.0 kJ/mol. Energy above the relaxed shape: 267.2 kJ/mol